**Proton affinities, computed (isolated molecules, 298.15 K, ±0.02 eV)**

**CN(C)C1CCOC1=O**

ion formed,atom,proton affinity (eV)
C[NH+](C)C1CCOC1=O,N,9.732
CN(C)C1CCOC1=[OH+],O,9.003

**COCC1COC(=O)C1**

ion formed,atom,proton affinity (eV)
COCC1COC(=[OH+])C1,O,8.990
C[OH+]CC1COC(=O)C1,O,8.322
COCC1C[OH+]C(=O)C1,O,8.308

**CS(=O)C1COC(=O)C1**

ion formed,atom,proton affinity (eV)
CS(=[OH+])C1COC(=O)C1,O,8.890
CS(=O)C1COC(=[OH+])C1,O,8.759

**CSC1CCOC1=O**

ion formed,atom,proton affinity (eV)
CSC1CCOC1=[OH+],O,8.753
C[SH+]C1CCOC1=O,S,8.494
CSC1CC[OH+]C1=O,O,7.973

**CSC1COC(=O)C1N**

ion formed,atom,proton affinity (eV)
CSC1COC(=O)C1[NH3+],N,9.361
CSC1COC(=[OH+])C1N,O,8.893
C[SH+]C1COC(=O)C1N,S,8.600
CSC1C[OH+]C(=O)C1N,O,7.905

**N#CC1C(=O)OCC1F**

ion formed,atom,proton affinity (eV)
N#CC1C(=[OH+])OCC1F,O,7.926
[NH+]#CC1C(=O)OCC1F,N,7.918
N#CC1C(=O)[OH+]CC1F,O,7.076

**N#CC1CCOC1=O**

ion formed,atom,proton affinity (eV)
N#CC1CCOC1=[OH+],O,8.134
[NH+]#CC1CCOC1=O,N,8.037
N#CC1CC[OH+]C1=O,O,7.310

**N#CC1COC(=O)C1**

ion formed,atom,proton affinity (eV)
N#CC1COC(=[OH+])C1,O,8.218
[NH+]#CC1COC(=O)C1,N,7.836

**N#CCC1COC(=O)C1**

ion formed,atom,proton affinity (eV)
N#CCC1COC(=[OH+])C1,O,8.608
[NH+]#CCC1COC(=O)C1,N,8.094
N#CCC1C[OH+]C(=O)C1,O,7.833

**NC(=O)C1COC(=O)C1**

ion formed,atom,proton affinity (eV)
NC(=O)C1COC(=[OH+])C1,O,8.830
NC(=[OH+])C1COC(=O)C1,O,8.765

**NC1COC(=O)C1**

ion formed,atom,proton affinity (eV)
[NH3+]C1COC(=O)C1,N,8.951
NC1COC(=[OH+])C1,O,8.816

**NCC1COC(=O)C1**

ion formed,atom,proton affinity (eV)
[NH3+]CC1COC(=O)C1,N,9.239
NCC1COC(=[OH+])C1,O,9.010